# Geometry and vibrations (computed, isolated molecules, Å, at the energy minimum)

## C#CC[C@H]1C[C@H]1/C=C\C(=C)C, C11H14

Frequencies (harmonic, cm-1): 34, 53, 65, 108, 156, 170, 189, 263, 302, 334, 355, 371, 417, 428, 529, 594, 643, 652, 656, 713, 784, 791, 826, 859, 882, 925, 934, 961, 986, 991, 1008, 1023, 1034, 1066, 1070, 1138, 1140, 1168, 1228, 1260, 1273, 1280, 1321, 1354, 1412, 1425, 1447, 1469, 1479, 1488, 1501, 1503, 1677, 1690, 2174, 3030, 3048, 3088, 3092, 3127, 3133, 3134, 3141, 3154, 3161, 3178, 3228, 3235, 3463
Zero-point energy: 561 kJ/mol
Entropy at 298.15 K (vibrations below 60 cm^-1 counted as 60): 453.2 J/(mol K)
Rotational constants (GHz): 1.552, 0.727, 0.572

25
C#CC[C@H]1C[C@H]1/C=C\C(=C)C
H -3.169 -1.024 -1.761
C 1.471 1.624 -0.123
H -0.175 -2.095 0.625
H 3.045 0.545 2.450
H -2.546 0.977 -0.340
C -2.149 -0.900 -1.393
H -1.783 -1.895 -1.137
H 0.601 1.486 -0.749
H 4.002 0.059 1.063
C -1.315 -0.344 -2.459
C -0.620 0.147 -3.313
H -2.496 -1.677 1.251
H -0.728 0.867 1.252
H 2.102 -1.560 0.529
C 1.396 -0.738 0.573
C -2.152 -0.016 -0.167
H 3.641 1.771 1.320
H 1.935 2.601 -0.106
H -0.004 0.571 -4.066
C -1.015 -0.085 0.829
C 1.988 0.610 0.582
C 0.093 -1.044 0.652
C -2.386 -0.602 1.190
C 3.239 0.764 1.399
H -2.976 -0.044 1.901

## C#CC[C@H]1C[C@@H]1/C=C/C(=C)C, C11H14

Frequencies (harmonic, cm-1): 31, 53, 81, 120, 144, 172, 217, 228, 260, 320, 331, 377, 431, 485, 511, 583, 610, 641, 656, 711, 775, 821, 846, 855, 902, 906, 932, 950, 989, 999, 1017, 1042, 1067, 1077, 1090, 1106, 1124, 1156, 1241, 1257, 1295, 1325, 1333, 1351, 1372, 1414, 1436, 1450, 1483, 1490, 1505, 1506, 1662, 1702, 2175, 3035, 3037, 3074, 3097, 3131, 3142, 3145, 3147, 3152, 3155, 3163, 3236, 3238, 3463
Zero-point energy: 561 kJ/mol
Entropy at 298.15 K (vibrations below 60 cm^-1 counted as 60): 453.2 J/(mol K)
Rotational constants (GHz): 3.272, 0.405, 0.394

25
C#CC[C@H]1C[C@@H]1/C=C/C(=C)C
H 0.893 -1.422 3.054
C 0.599 -0.298 -4.657
C -0.115 -0.569 0.419
H -0.426 -2.495 2.613
C 1.030 0.927 -1.351
C -0.173 -1.606 3.192
H -0.871 1.307 -2.423
H -2.376 1.076 3.260
C 1.188 0.199 -3.730
H 1.551 1.367 -0.511
H 2.249 1.784 -2.889
H -0.353 -1.818 4.243
C -0.984 -0.427 2.743
H 0.089 -0.734 -5.480
H -1.503 0.857 1.077
C 1.887 0.797 -2.594
H -1.887 -0.074 4.624
C 0.009 -0.122 -0.985
H -0.101 -0.905 -1.727
H 0.485 -1.431 0.690
C -1.793 0.227 3.590
C -0.435 1.241 -1.437
H 2.767 0.192 -2.368
C -0.887 0.007 1.351
H -0.843 1.920 -0.704

## N#Cc1nc(/N=C/c2cc[nH]c2)ns1, C8H5N5S

Frequencies (harmonic, cm-1): 20, 60, 65, 124, 131, 164, 216, 293, 323, 369, 425, 474, 484, 519, 576, 605, 639, 650, 653, 730, 753, 761, 811, 829, 863, 888, 902, 984, 1019, 1020, 1076, 1097, 1153, 1166, 1264, 1294, 1324, 1377, 1440, 1446, 1474, 1522, 1548, 1597, 1664, 2285, 3084, 3265, 3266, 3283, 3687
Zero-point energy: 333 kJ/mol
Entropy at 298.15 K (vibrations below 60 cm^-1 counted as 60): 456.3 J/(mol K)
Rotational constants (GHz): 1.864, 0.249, 0.220

19
N#Cc1nc(/N=C/c2cc[nH]c2)ns1
H 2.422 1.171 -1.462
N -0.665 0.477 2.500
C 0.060 -0.943 -2.458
H 0.655 0.729 0.573
H 2.632 0.353 -3.817
C 1.734 0.485 -1.924
N -0.543 1.756 5.759
N -2.500 -0.861 2.036
N 1.889 0.069 -3.206
N -0.969 -0.538 0.315
C -1.307 0.494 3.636
H 0.829 -1.239 -4.524
C 0.600 -0.125 -1.418
H -0.825 -1.549 -2.386
C 0.098 0.061 -0.085
C 0.876 -0.801 -3.543
C -1.375 -0.303 1.617
C -0.864 1.200 4.795
S -2.746 -0.435 3.591

## N#Cc1nc(/N=C\c2cc[nH]c2)ns1, C8H5N5S

Frequencies (harmonic, cm-1): 18, 49, 62, 118, 146, 163, 210, 291, 334, 420, 485, 500, 530, 530, 575, 594, 605, 642, 665, 717, 727, 752, 808, 852, 861, 867, 902, 970, 984, 1009, 1087, 1114, 1158, 1163, 1275, 1284, 1322, 1390, 1435, 1460, 1480, 1514, 1543, 1593, 1706, 2286, 3119, 3265, 3265, 3283, 3685
Zero-point energy: 334 kJ/mol
Entropy at 298.15 K (vibrations below 60 cm^-1 counted as 60): 452.7 J/(mol K)
Rotational constants (GHz): 1.176, 0.381, 0.343

19
N#Cc1nc(/N=C\c2cc[nH]c2)ns1
C 2.247 0.593 -1.393
N -4.577 1.143 2.112
C 0.286 0.342 -2.433
H -0.396 0.376 -3.263
N 1.051 -0.544 1.908
N 1.595 0.735 -2.574
H 3.286 0.848 -1.285
H 2.006 1.077 -3.421
H 2.800 0.022 1.117
S -2.413 -1.898 1.518
C 0.098 -0.057 -1.139
N -1.185 0.259 1.982
C -3.584 0.557 2.011
C 1.350 0.101 -0.462
C 1.746 -0.152 0.908
H -0.827 -0.428 -0.737
C -2.397 -0.222 1.866
N -0.779 -1.980 1.520
C -0.308 -0.772 1.767